# Deprotonation enthalpies, calculated (gas phase, 298.15 K, from a machine-learned potential, ±2 kJ/mol)

## COC1CCCCC1CN

ion formed: atom; deprotonation enthalpy (kJ/mol)
COC1CCCCC1C[NH-]: N; 1637.0

## CN(CC(=O)C1CCCNC1)C1(CCO)CCCSC1

CN([CH-]C(=O)C1CCCNC1)C1(CCO)CCCSC1: C; 1451.6
CN(CC(=O)[C-]1CCCNC1)C1(CCO)CCCSC1: C; 1486.9
CN(CC(=O)C1CCCNC1)C1(CC[O-])CCCSC1: O; 1510.6
CN(CC(=O)C1CCC[N-]C1)C1(CCO)CCCSC1: N; 1611.3

## Nc1ncccc1C1CC1

[NH-]c1ncccc1C1CC1: N; 1516.8

## CS(=O)c1ccno1

[CH2-]S(=O)c1ccno1: C; 1519.8

## CC(=O)CNS(=O)(=O)CC1CC1

CC(=O)[CH-]NS(=O)(=O)CC1CC1: C; 1436.9
CC(=O)C[N-]S(=O)(=O)CC1CC1: N; 1442.3
[CH2-]C(=O)CNS(=O)(=O)CC1CC1: C; 1451.5
CC(=O)CNS(=O)(=O)[CH-]C1CC1: C; 1512.2